## Reaction enthalpies from bond strengths (calculated, isolated molecules, 298.15 K, bond dissociation enthalpies in kJ/mol, machine-learned potential, ±2 kJ/mol)

CSc1csc(Cl)n1 + Cl (hydrogen chloride) -> CCl (chloromethane) + Sc1csc(Cl)n1
Broken: C-S in CSc1csc(Cl)n1 282.1, Cl-H in Cl (hydrogen chloride) 431.1
Formed: C-Cl in CCl (chloromethane) 349.7, S-H in Sc1csc(Cl)n1 335.4
ΔH = 713.2 - 685.1 = 28.1 kJ/mol